Conformers, calculated (isolated molecules, atoms numbered as in the SMILES, hydrogens last, machine-learned potential, ±0.004 eV):

COC(=O)[C@@H](COc1ccccc1)N=O:

conformer,shape,ΔE (eV)
1,C1-O2-C3-O4 -1°; O2-C3-C5-C6 -175°; C3-C5-C6-O7 -176°; C5-C6-O7-C8 -177°; C6-O7-C8-C9 -3°,0.000
2,C1-O2-C3-O4 -2°; O2-C3-C5-C6 149°; C3-C5-C6-O7 -73°; C5-C6-O7-C8 177°; C6-O7-C8-C9 1°,0.019
3,C1-O2-C3-O4 -1°; O2-C3-C5-C6 -168°; C3-C5-C6-O7 -174°; C5-C6-O7-C8 76°; C6-O7-C8-C9 -172°,0.042
4,C1-O2-C3-O4 -1°; O2-C3-C5-C6 -53°; C3-C5-C6-O7 -57°; C5-C6-O7-C8 177°; C6-O7-C8-C9 -178°,0.058

N#C[C@@H]1N[C@@H]1c1ccc(F)cc1:

conformer,shape,ΔE (eV)
1,N4-C5-C6-C7 -12°,0.000
2,N4-C5-C6-C7 51°,0.053

c1ncc2c(n1)[C@@H]1NCCC[C@@H]1N2:

conformer,shape,ΔE (eV)
1,C5 on C7 equatorial; N13 on C12 axial,0.000
2,C5 on C7 equatorial; N13 on C12 axial,0.061
3,differs in other angles,0.118
4,differs in other angles,0.165